# Tautomeric equilibria, computed (isolated molecules, 298.15 K, ±2 kJ/mol)

| tautomer A | tautomer B | ΔH (A to B) (kJ/mol) | ΔG (A to B) (kJ/mol) |
| --- | --- | --- | --- |
| C=C(O)Nc1cccc(C#N)c1 | CC(=O)Nc1cccc(C#N)c1 | -100.6 | -103.3 |
| CC(O)=Nc1cccc(C(C)C)c1 | CC(=O)Nc1cccc(C(C)C)c1 | -42.5 | -44.4 |
| C=C(O)Nc1cccc(C(C)C)c1 | CC(=O)Nc1cccc(C(C)C)c1 | -101.3 | -103.7 |
| C=C(O)Nc1cccc(C(F)(F)F)c1 | CC(=O)Nc1cccc(C(F)(F)F)c1 | -100.7 | -102.8 |
| C=C(O)Nc1cccc(C2CC2)c1 | CC(=O)Nc1cccc(C2CC2)c1 | -102.6 | -105.3 |
| CC(O)=Nc1cccc(C2CC2)c1 | CC(=O)Nc1cccc(C2CC2)c1 | -45.4 | -48.0 |
| C=C(O)Nc1cccc(Cl)c1 | CC(=O)Nc1cccc(Cl)c1 | -100.4 | -102.4 |
| C=C(O)Nc1cccc(F)c1 | CC(=O)Nc1cccc(F)c1 | -100.6 | -103.0 |
| CC(=O)Nc1cccc(N=C(C)O)c1 | CC(=O)Nc1cccc(NC(C)=O)c1 | -42.8 | -45.2 |
| CC(O)=Nc1cccc(N=C(C)O)c1 | CC(=O)Nc1cccc(NC(C)=O)c1 | -90.3 | -94.7 |
| C=C(O)Nc1cccc(N=C(C)O)c1 | CC(=O)Nc1cccc(NC(C)=O)c1 | -147.4 | -152.1 |
| C=C(O)Nc1cccc(NC(C)=O)c1 | CC(=O)Nc1cccc(NC(C)=O)c1 | -102.6 | -105.4 |
| C=C(O)Oc1cccc(-c2ccccc2)c1 | CC(=O)Oc1cccc(-c2ccccc2)c1 | -102.2 | -104.4 |
| C=C(O)Oc1cccc(C#N)c1 | CC(=O)Oc1cccc(C#N)c1 | -103.1 | -105.4 |
| CC(=O)Oc1cccc(C(=N)O)c1 | CC(=O)Oc1cccc(C(N)=O)c1 | -49.5 | -50.3 |
| C=C(O)Oc1cccc(C(=N)O)c1 | CC(=O)Oc1cccc(C(N)=O)c1 | -152.6 | -155.5 |
| C=C(O)Oc1cccc(C(N)=O)c1 | CC(=O)Oc1cccc(C(N)=O)c1 | -104.2 | -105.9 |
| C=C(O)Oc1cccc(C2CC2)c1 | CC(=O)Oc1cccc(C2CC2)c1 | -101.4 | -103.6 |
| C=C(O)Oc1cccc(Cc2ccccc2)c1 | CC(=O)Oc1cccc(Cc2ccccc2)c1 | -102.3 | -104.5 |